Calculated geometry (gas phase, Å, at the energy minimum):

O=C(Nc1ccc2[nH]ncc2c1)Oc1nnns1, C9H6N6O2S

24
O=C(Nc1ccc2[nH]ncc2c1)Oc1nnns1
C -4.110 -0.502 -1.105
N -0.787 -0.986 -0.281
O -2.916 -1.060 -0.837
N 4.264 0.654 1.153
C 2.773 -1.301 0.588
H 0.088 1.552 0.184
C 0.827 0.777 0.295
H 1.177 -2.600 0.055
N -6.225 -0.555 -1.639
N -6.098 0.712 -1.532
H -0.930 -1.976 -0.379
S -4.532 1.150 -1.113
C -1.866 -0.221 -0.512
C 2.873 2.259 0.958
H 3.497 -2.095 0.697
C 1.474 -1.574 0.231
C 0.508 -0.549 0.085
H 2.523 3.277 0.970
H 5.157 0.240 1.341
N 4.131 1.995 1.251
C 2.152 1.068 0.659
C 3.102 0.044 0.800
N -5.107 -1.286 -1.401
O -1.972 0.977 -0.465

Rotational constants (GHz): 1.517, 0.146, 0.133

O=C(Nc1ccc2c(c1)CCC2)NC1(Cc2cnsc2)CCCC1, C19H23N3OS

47
O=C(Nc1ccc2c(c1)CCC2)NC1(Cc2cnsc2)CCCC1
C -0.108 2.228 3.338
H -1.901 -1.480 -1.365
H 1.515 4.073 5.469
H -0.726 -3.319 -0.328
C 0.833 -2.549 -3.192
H -1.310 -4.713 -2.200
H 0.260 -5.404 -1.864
C -0.246 -4.483 -2.146
H 0.994 -3.502 -0.651
C 0.260 -3.936 -3.503
C 0.070 -2.084 -1.950
H 1.311 -0.406 -1.946
H -1.863 -2.432 -2.843
H -2.002 2.945 4.030
H 1.951 0.861 -0.340
C 0.018 -3.370 -1.119
H 1.011 -4.581 -3.955
C -1.365 -1.628 -2.301
N 0.835 -1.021 -1.306
H -1.100 3.629 6.185
C -1.402 0.943 -2.551
C 1.004 1.466 1.365
H 1.888 -2.629 -2.921
C 0.408 -0.446 -0.129
H -0.879 0.682 2.043
C -1.172 2.336 4.400
C 1.998 3.211 2.727
H 0.063 2.305 6.165
C 0.920 3.131 3.596
S -1.443 1.369 -4.929
H 0.231 4.900 4.597
H -0.560 -3.861 -4.217
N 1.129 0.677 0.207
C -1.438 -0.267 -4.476
C -0.089 1.391 2.231
N -1.413 1.958 -3.394
H -1.466 -1.067 -5.199
H 2.881 2.421 0.940
H -1.581 1.370 4.693
O -0.503 -0.900 0.539
H 2.810 3.904 2.904
C 2.037 2.375 1.618
H -1.399 1.155 -1.489
H 0.753 -1.849 -4.024
C -1.412 -0.367 -3.107
C -0.435 3.052 5.545
C 0.633 3.915 4.851

Rotational constants (GHz): 0.373, 0.108, 0.093

O=C(Nc1ccc2c(c1)CCCC2)Nc1ncccn1, C15H16N4O

36
O=C(Nc1ccc2c(c1)CCCC2)Nc1ncccn1
H 2.632 0.186 -7.060
H -0.381 -0.212 5.214
H -1.796 -2.304 5.059
C 0.864 -1.339 -1.872
H -1.076 2.633 1.867
H -0.165 2.142 -0.363
H 1.221 3.033 -4.186
N 1.242 1.055 -3.635
C -0.832 1.611 1.604
H 0.089 -2.120 3.561
C -0.321 1.341 0.349
C -1.633 0.935 3.890
C -0.893 -1.856 3.157
C -0.001 0.027 -0.006
C -0.201 -0.993 0.917
C 2.236 0.465 -6.092
H -2.856 -1.454 3.945
N 2.030 -0.530 -5.241
H 0.628 0.653 -1.887
C 1.538 -0.183 -4.040
H 1.592 -2.138 -3.576
N 1.343 -1.241 -3.191
C -1.432 -0.173 4.914
H -1.203 1.872 4.247
H 2.141 2.592 -6.486
O 0.808 -2.443 -1.367
C -0.719 -0.713 2.185
H 0.043 -2.008 0.648
C -1.043 0.597 2.542
C -1.827 -1.514 4.309
H -2.016 0.038 5.810
C 1.967 1.795 -5.782
N 0.511 -0.166 -1.300
C 1.463 2.032 -4.518
H -1.248 -2.734 2.616
H -2.706 1.115 3.768

Rotational constants (GHz): 1.114, 0.136, 0.122

O=C(Nc1ccc2c(c1)CCNCN2)C1CCCCC1, C16H23N3O

43
O=C(Nc1ccc2c(c1)CCNCN2)C1CCCCC1
H 1.877 -3.759 -0.864
H -0.825 4.110 -1.215
H -1.901 1.380 -1.997
C 1.880 -0.658 2.434
O -0.599 2.370 0.829
C -3.285 4.370 -2.502
C -3.978 3.205 -1.803
H 3.911 -5.093 1.852
H 2.238 -0.309 3.395
C 0.533 -0.309 0.485
H -3.136 5.181 -1.783
C 2.762 -4.027 3.111
H 2.283 -5.770 0.302
H 1.061 -4.941 1.255
H -3.916 4.762 -3.300
H -0.092 3.024 -2.387
H 1.702 -4.017 3.387
C -1.047 3.352 -1.970
N 2.936 -5.055 2.122
H -3.591 1.766 -0.233
H -1.428 4.789 -3.528
H -4.210 2.430 -2.540
C -1.932 3.942 -3.061
H 0.701 1.109 2.086
C 1.013 0.150 1.709
C 0.955 -1.552 0.014
C -0.851 1.679 -0.143
C -1.739 2.180 -1.266
H 0.603 -1.898 -0.952
C 2.300 -1.903 1.970
N -0.359 0.417 -0.328
N 3.207 -2.684 2.715
H 3.345 -4.297 3.991
H -0.641 -0.044 -1.174
H 3.527 -2.172 3.524
C 2.106 -4.902 0.939
H -4.927 3.530 -1.376
C 2.346 -3.633 0.114
C 1.841 -2.354 0.723
H -2.088 3.195 -3.845
H -2.914 3.359 0.070
C -3.095 2.615 -0.709
H 3.424 -3.540 -0.056

Rotational constants (GHz): 1.159, 0.115, 0.110

O=C(Nc1ccc2c(c1)NCC2)Nc1nnns1, C10H10N6OS

28
O=C(Nc1ccc2c(c1)NCC2)Nc1nnns1
C 1.591 -1.392 0.606
H 0.550 -1.808 -3.547
H 0.130 1.715 0.556
H 0.424 -3.471 -2.963
C -1.437 -2.314 -2.829
C 0.441 1.295 2.580
C 0.058 3.453 1.611
N 0.189 2.097 1.486
H -2.638 -1.097 -1.577
C 0.414 -1.929 -1.414
H -1.537 -0.040 0.661
C -0.686 -1.191 -0.961
H 2.400 -2.606 -0.974
C -0.674 -0.567 0.278
N -1.695 -1.188 -1.918
C 0.489 -0.667 1.049
O 0.567 1.767 3.696
N -0.269 5.509 0.925
H 2.475 -1.445 1.225
C 1.546 -2.037 -0.633
H -1.902 -3.232 -2.456
C 0.093 -2.450 -2.791
N 0.535 -0.041 2.323
N -0.174 4.204 0.562
H -1.821 -2.101 -3.822
H 0.886 -0.567 3.106
N -0.121 5.755 2.167
S 0.164 4.350 3.054

Rotational constants (GHz): 0.865, 0.182, 0.160

O=C(Nc1ccc2c(c1)OCC2)c1nn[nH]c1/N=C/n1cccc1, C16H14N6O2

38
O=C(Nc1ccc2c(c1)OCC2)c1nn[nH]c1/N=C/n1cccc1
H 5.461 -0.159 0.028
C -1.158 2.115 -2.982
C -2.458 2.420 -3.370
C -1.973 0.806 -1.098
H 1.156 -3.821 5.649
H -1.799 0.191 -0.233
C -5.487 1.013 -1.753
C -5.007 2.100 -2.725
N 0.430 1.070 -1.549
C -3.516 1.919 -2.631
H -2.628 3.042 -4.238
H 0.357 -2.347 3.521
H 4.569 -2.416 3.367
C 2.387 -1.408 2.015
C -0.917 1.320 -1.856
O -4.377 0.718 -0.877
C 0.951 0.352 -0.524
N 4.378 0.838 -1.391
C 1.780 -3.347 4.913
N 2.459 -2.179 3.147
H -0.320 2.494 -3.552
C 3.213 -3.370 4.859
H 1.121 1.474 -2.166
N 3.098 0.983 -1.547
H -5.300 3.096 -2.391
H 3.873 -3.865 5.549
C 3.371 -0.269 0.281
H 1.384 -1.146 1.687
O 0.294 -0.219 0.339
N 3.459 -1.044 1.417
C 3.602 -2.649 3.770
C -3.251 1.129 -1.522
H -5.403 1.947 -3.727
N 4.541 0.088 -0.296
H -6.323 1.314 -1.129
C 2.428 0.328 -0.554
C 1.345 -2.612 3.854
H -5.741 0.096 -2.287

Rotational constants (GHz): 0.386, 0.107, 0.084